Bond strengths (computed, isolated molecules, 298.15 K, ±2 kJ/mol)

COC1CCCC(C(N)=O)O1

{"bond": "N-H", "radicals_formed": "COC1CCCC(C([NH])=O)O1 + [H]", "bond_dissociation_enthalpy_kj_per_mol": 483}
{"bond": "C-N", "radicals_formed": "COC1CCCC([C]=O)O1 + [NH2]", "bond_dissociation_enthalpy_kj_per_mol": 427}
{"bond": "C-H", "radicals_formed": "COC1[CH]CCC(C(N)=O)O1 + [H]", "bond_dissociation_enthalpy_kj_per_mol": 424}
{"bond": "C-H", "radicals_formed": "COC1CC[CH]C(C(N)=O)O1 + [H]", "bond_dissociation_enthalpy_kj_per_mol": 420}
{"bond": "C-H", "radicals_formed": "COC1C[CH]CC(C(N)=O)O1 + [H]", "bond_dissociation_enthalpy_kj_per_mol": 418}
{"bond": "C-H", "radicals_formed": "[CH2]OC1CCCC(C(N)=O)O1 + [H]", "bond_dissociation_enthalpy_kj_per_mol": 407}
{"bond": "C-H", "radicals_formed": "CO[C]1CCCC(C(N)=O)O1 + [H]", "bond_dissociation_enthalpy_kj_per_mol": 403}
{"bond": "C-O", "radicals_formed": "C[O] + NC(=O)C1CCC[CH]O1", "bond_dissociation_enthalpy_kj_per_mol": 382}
{"bond": "C-H", "radicals_formed": "COC1CCC[C](C(N)=O)O1 + [H]", "bond_dissociation_enthalpy_kj_per_mol": 373}
{"bond": "C-C", "radicals_formed": "COC1CCC[CH]O1 + N[C]=O", "bond_dissociation_enthalpy_kj_per_mol": 364}
{"bond": "C-O", "radicals_formed": "[CH3] + NC(=O)C1CCCC([O])O1", "bond_dissociation_enthalpy_kj_per_mol": 353}

C1=CC(c2ccccc2)CC1

{"bond": "C-H", "radicals_formed": "[C]1=CCCC1c1ccccc1 + [H]", "bond_dissociation_enthalpy_kj_per_mol": 478}
{"bond": "C-H", "radicals_formed": "[C]1=CC(c2ccccc2)CC1 + [H]", "bond_dissociation_enthalpy_kj_per_mol": 475}
{"bond": "C-H", "radicals_formed": "[c]1ccc(C2C=CCC2)cc1 + [H]", "bond_dissociation_enthalpy_kj_per_mol": 472}
{"bond": "C-H", "radicals_formed": "[c]1ccccc1C1C=CCC1 + [H]", "bond_dissociation_enthalpy_kj_per_mol": 471}
{"bond": "C-H", "radicals_formed": "[c]1cccc(C2C=CCC2)c1 + [H]", "bond_dissociation_enthalpy_kj_per_mol": 470}
{"bond": "C-H", "radicals_formed": "[CH]1CC=CC1c1ccccc1 + [H]", "bond_dissociation_enthalpy_kj_per_mol": 407}
{"bond": "C-C", "radicals_formed": "[CH]1C=CCC1 + [c]1ccccc1", "bond_dissociation_enthalpy_kj_per_mol": 365}
{"bond": "C-H", "radicals_formed": "[CH]1C=CC(c2ccccc2)C1 + [H]", "bond_dissociation_enthalpy_kj_per_mol": 354}
{"bond": "C-H", "radicals_formed": "C1=C[C](c2ccccc2)CC1 + [H]", "bond_dissociation_enthalpy_kj_per_mol": 317}

ClC1CO1

{"bond": "C-H", "radicals_formed": "ClC1[CH]O1 + [H]", "bond_dissociation_enthalpy_kj_per_mol": 436}
{"bond": "C-H", "radicals_formed": "Cl[C]1CO1 + [H]", "bond_dissociation_enthalpy_kj_per_mol": 429}
{"bond": "C-Cl", "radicals_formed": "[Cl] + [CH]1CO1", "bond_dissociation_enthalpy_kj_per_mol": 373}

c1cnc2[nH]nnc2n1

{"bond": "N-H", "radicals_formed": "c1cnc2c(n1)[N]N=N2 + [H]", "bond_dissociation_enthalpy_kj_per_mol": 468}
{"bond": "C-H", "radicals_formed": "[c]1cnc2nn[nH]c2n1 + [H]", "bond_dissociation_enthalpy_kj_per_mol": 457}
{"bond": "C-H", "radicals_formed": "[c]1cnc2[nH]nnc2n1 + [H]", "bond_dissociation_enthalpy_kj_per_mol": 455}